# Vibrations (calculated, gas phase, harmonic)

## C#C[C@]12CC[C@H]1C[C@@H](N(C#N)[C@@H]1CCCSC1)C2, C15H20N2S

Harmonic vibrations (cm^-1): 18, 35, 46, 68, 93, 98, 136, 151, 176, 192, 208, 243, 252, 317, 333, 349, 359, 412, 423, 438, 478, 506, 520, 528, 557, 577, 640, 646, 653, 689, 711, 746, 800, 804, 808, 843, 849, 869, 881, 894, 918, 950, 958, 967, 974, 997, 1026, 1064, 1069, 1072, 1087, 1103, 1118, 1133, 1136, 1164, 1169, 1198, 1221, 1226, 1230, 1252, 1255, 1267, 1276, 1282, 1296, 1306, 1318, 1320, 1326, 1341, 1358, 1360, 1375, 1389, 1397, 1431, 1470, 1472, 1485, 1487, 1489, 1501, 1502, 1510, 2162, 2260, 3028, 3032, 3037, 3039, 3043, 3053, 3063, 3069, 3071, 3073, 3080, 3092, 3102, 3111, 3115, 3116, 3118, 3126, 3140, 3461
Zero-point energy: 8.802 eV
Entropy at 298.15 K (vibrations below 60 cm^-1 counted as 60): 557.2 J/(mol K)
Rotational constants (GHz): 0.742, 0.204, 0.184

## C#C[C@]12CC[C@@H]1C[C@H](N(C#N)[C@H]1CCCSC1)C2, C15H20N2S

Harmonic vibrations (cm^-1): 17, 31, 50, 65, 99, 121, 156, 157, 169, 200, 241, 259, 290, 317, 337, 348, 368, 405, 422, 466, 471, 496, 513, 534, 577, 596, 643, 656, 665, 684, 691, 743, 759, 801, 818, 825, 845, 869, 881, 896, 915, 925, 951, 960, 971, 1007, 1026, 1036, 1066, 1074, 1095, 1104, 1119, 1137, 1149, 1159, 1173, 1192, 1208, 1221, 1236, 1241, 1254, 1258, 1266, 1276, 1287, 1303, 1310, 1326, 1328, 1338, 1359, 1374, 1385, 1394, 1424, 1434, 1469, 1471, 1483, 1487, 1488, 1498, 1502, 1503, 2161, 2260, 3004, 3016, 3030, 3033, 3038, 3042, 3062, 3066, 3073, 3077, 3080, 3087, 3091, 3103, 3110, 3125, 3134, 3143, 3154, 3460
Zero-point energy: 8.804 eV
Entropy at 298.15 K (vibrations below 60 cm^-1 counted as 60): 550.2 J/(mol K)
Rotational constants (GHz): 0.839, 0.203, 0.198

## OB(O)/C=C/CCCl, C4H8BClO2

Harmonic vibrations (cm^-1): 40, 71, 72, 121, 161, 239, 304, 391, 431, 512, 533, 564, 648, 762, 774, 836, 847, 991, 1014, 1026, 1035, 1066, 1086, 1160, 1255, 1276, 1312, 1340, 1358, 1400, 1429, 1489, 1501, 1689, 3046, 3090, 3100, 3112, 3142, 3154, 3863, 3898
Zero-point energy: 3.418 eV
Entropy at 298.15 K (vibrations below 60 cm^-1 counted as 60): 407.9 J/(mol K)
Rotational constants (GHz): 6.491, 0.462, 0.445